Interaction energies (calculated, isolated molecules, molecules kept rigid in the shapes that they have in contact, zero with the same shapes far apart, machine-learned potential, ±0.004 eV):

**methoxide (C[O-]) and cyclohexane (C1CCCCC1), O···H**

distance (Å)  energy (eV)
1.66          -0.400
1.86          -0.531
2.06          -0.562
2.26          -0.543
2.46          -0.500
2.76          -0.422
3.06          -0.344
3.56          -0.236
4.06          -0.161
5.06          -0.077
6.06          -0.039
8.06          -0.013

**ON1C=CCC1 and acetone (CC(C)=O), N···C**

distance (Å)  energy (eV)
2.45          -0.143
2.65          -0.324
2.85          -0.364
3.05          -0.342
3.25          -0.296
3.55          -0.224
3.85          -0.164
4.35          -0.097
4.85          -0.059
5.85          -0.024
6.85          -0.012
8.85          -0.004

**chloride ([Cl-]) and ethane (CC), Cl···C**

distance (Å)  energy (eV)
3.23          -0.118
3.43          -0.176
3.63          -0.189
3.83          -0.182
4.03          -0.165
4.33          -0.135
4.63          -0.108
5.13          -0.074
5.63          -0.051
6.63          -0.025
7.63          -0.013
9.63          -0.006

**methylammonium (C[NH3+]) and aniline (Nc1ccccc1), H···N**

distance (Å)  energy (eV)
1.33          -0.630
1.53          -1.030
1.73          -1.118
1.93          -1.068
2.13          -0.965
2.43          -0.793
2.73          -0.642
3.23          -0.460
3.73          -0.341
4.73          -0.207
5.73          -0.135
7.73          -0.071